# Heats of reaction, computed (isolated molecules, 298.15 K, machine-learned potential, ±3 kJ/mol)

reaction                                     type                               reaction enthalpy (kJ/mol)  ΔG (kJ/mol)
ON=Cc1cncs1 + C = C=NO + Cc1cncs1            exchange of groups with methane    34                          24
ON=Cc1cnno1 + ClCl = ON=Cc1onnc1Cl + Cl      chlorination of the aromatic ring  -96                         -95
ON=Cc1cnoc1 + ClCl = ON=Cc1cnoc1Cl + Cl      chlorination of the aromatic ring  -107                        -106
ON=Cc1conc1O + ClCl = ON=Cc1c(O)noc1Cl + Cl  chlorination of the aromatic ring  -112                        -110
ON=Cc1cscn1 + ClCl = ON=Cc1csc(Cl)n1 + Cl    chlorination of the aromatic ring  -111                        -109
ON=Cc1n[nH]cc1F + [H][H] = ONCc1n[nH]cc1F    hydrogenation of the C=N bond      -56                         -20
ON=Cc1nc(Cl)ns1 + [H][H] = ONCc1nc(Cl)ns1    hydrogenation of the C=N bond      -53                         -19